Enthalpies of isomers of C15H14O (calculated, isolated molecules, 298.15 K, ±0.011 eV)

isomer	enthalpy above the lowest of these (eV)
Cc1ccc(/C=C\c2cccc(O)c2)cc1	0.113
Cc1ccc(/C=C/c2cccc(O)c2)cc1	0.000